Distorted molecules: calculated positions (Å) and forces (eV/Å, ±0.009); atoms in the order of the SMILES, hydrogens last

**OC/C=C(/F)C1CC1**

Energy above the relaxed shape: 0.408 eV

atom x y z Fx Fy Fz
O1 -0.051 -2.531 -1.269 -1.534 -0.252 -1.831
C2 -0.722 -1.283 -1.455 0.347 0.411 2.305
C3 0.261 -0.152 -1.549 0.914 -3.212 -4.883
C4 0.492 0.820 -0.760 -0.417 2.667 2.637
F5 1.384 1.783 -1.049 0.533 -0.059 -0.508
C6 -0.204 1.158 0.480 -0.478 -0.442 1.926
C7 0.609 1.194 1.767 0.497 -0.542 -0.708
C8 -0.366 0.080 1.598 -1.415 1.611 -0.181
H9 0.586 -2.455 -0.603 1.306 0.370 1.435
H10 -1.361 -1.076 -0.569 0.013 -0.231 -0.617
H11 -1.340 -1.399 -2.324 -0.084 0.096 -0.422
H12 0.920 -0.228 -2.477 -0.829 0.256 1.273
H13 -0.999 1.901 0.409 0.233 -0.236 -0.033
H14 0.428 1.956 2.487 -0.269 0.422 0.292
H15 1.656 0.931 1.666 -0.118 0.077 0.002
H16 0.003 -0.875 1.347 0.332 -0.882 -0.039
H17 -1.311 0.103 2.190 0.968 -0.054 -0.649

**OCCOC[C@H]1CO1**

Energy above the relaxed shape: 3.538 eV

atom x y z Fx Fy Fz
O1 -0.518 -0.071 2.327 -3.666 -1.471 -1.470
C2 -1.422 -0.705 1.250 4.952 1.142 -2.579
C3 -1.708 0.337 0.012 -2.930 0.665 5.699
O4 -0.639 0.868 -0.630 0.287 -0.287 0.123
C5 0.101 -0.114 -1.306 2.147 2.104 -2.450
C6 1.575 -0.047 -0.849 -1.541 -5.879 -2.320
C7 2.133 0.991 -0.125 -6.574 -5.426 -0.627
O8 1.683 -0.389 0.575 1.072 1.758 -1.946
H9 0.273 0.003 1.832 1.618 0.122 -0.677
H10 -2.346 -1.003 1.631 -1.162 -0.531 0.910
H11 -0.799 -1.596 0.707 -1.583 1.645 1.834
H12 -2.339 1.181 0.624 1.757 -1.438 -1.826
H13 -2.454 -0.154 -0.582 -0.185 -0.351 -0.974
H14 0.169 0.323 -2.383 -0.392 -1.408 1.240
H15 -0.271 -1.155 -1.260 0.064 0.771 -0.053
H16 2.204 -0.815 -1.592 -1.190 2.349 2.060
H17 3.023 1.032 -0.064 11.427 0.982 0.615
H18 1.564 1.626 0.280 -4.102 5.253 2.440